**Vibrations (computed, isolated molecules, harmonic)**

**O=C/C=C/C=C\F, C5H5FO**

Frequencies (harmonic, cm-1): 85, 111, 169, 248, 249, 421, 491, 535, 738, 789, 864, 931, 1003, 1022, 1025, 1128, 1180, 1235, 1282, 1320, 1404, 1433, 1650, 1705, 1746, 2928, 3168, 3186, 3201, 3237
Zero-point energy: 2.386 eV
Entropy at 298.15 K (vibrations below 60 cm^-1 counted as 60): 351.4 J/(mol K)
Rotational constants (GHz): 11.898, 0.949, 0.879

**O=C(Nc1ncc(O[C@@H]2CCCC[C@@H]2CO)cn1)c1ncco1, C15H18N4O4**

Frequencies (harmonic, cm-1): 17, 17, 34, 46, 56, 63, 78, 96, 124, 148, 152, 190, 210, 230, 237, 282, 313, 325, 332, 375, 380, 399, 422, 434, 458, 483, 510, 533, 569, 620, 622, 647, 648, 689, 738, 766, 780, 795, 801, 803, 840, 864, 868, 879, 880, 910, 928, 932, 932, 943, 970, 971, 980, 1018, 1046, 1060, 1068, 1073, 1108, 1114, 1123, 1144, 1146, 1148, 1168, 1189, 1208, 1242, 1251, 1271, 1276, 1294, 1305, 1313, 1336, 1350, 1370, 1372, 1374, 1389, 1394, 1400, 1405, 1412, 1419, 1425, 1432, 1481, 1489, 1494, 1497, 1509, 1511, 1536, 1557, 1587, 1619, 1646, 1792, 3005, 3012, 3016, 3024, 3048, 3049, 3058, 3072, 3084, 3096, 3100, 3114, 3178, 3196, 3279, 3309, 3581, 3848
Zero-point energy: 9.035 eV
Entropy at 298.15 K (vibrations below 60 cm^-1 counted as 60): 622.1 J/(mol K)
Rotational constants (GHz): 0.946, 0.082, 0.078

**O=C(Nc1ncc(O[C@@H]2CCCC[C@H]2CO)cn1)c1ncco1, C15H18N4O4**

Frequencies (harmonic, cm-1): 16, 17, 40, 43, 57, 73, 81, 102, 112, 136, 165, 178, 209, 218, 248, 252, 279, 320, 334, 356, 385, 398, 424, 426, 447, 504, 511, 529, 539, 585, 622, 626, 647, 649, 691, 780, 796, 801, 806, 809, 844, 864, 879, 882, 900, 911, 930, 931, 932, 956, 971, 971, 992, 1039, 1051, 1069, 1074, 1085, 1113, 1114, 1127, 1139, 1146, 1148, 1177, 1190, 1207, 1216, 1244, 1271, 1278, 1290, 1309, 1313, 1321, 1340, 1350, 1370, 1376, 1383, 1389, 1393, 1400, 1405, 1416, 1424, 1428, 1481, 1494, 1494, 1501, 1511, 1518, 1536, 1558, 1587, 1619, 1647, 1792, 2994, 3003, 3014, 3022, 3028, 3037, 3044, 3084, 3086, 3091, 3094, 3104, 3181, 3195, 3278, 3308, 3582, 3849
Zero-point energy: 9.020 eV
Entropy at 298.15 K (vibrations below 60 cm^-1 counted as 60): 625.0 J/(mol K)
Rotational constants (GHz): 0.815, 0.081, 0.077

**O=Cc1cncc(O[C@@H]2C[C@@]3(F)CCC[C@@H]23)c1, C13H14FNO2**

Frequencies (harmonic, cm-1): 34, 36, 53, 98, 121, 179, 194, 207, 232, 257, 305, 320, 355, 388, 438, 442, 461, 490, 555, 558, 594, 606, 638, 671, 713, 750, 812, 844, 863, 885, 894, 916, 924, 950, 962, 964, 989, 1007, 1020, 1022, 1038, 1052, 1062, 1103, 1111, 1160, 1169, 1180, 1196, 1218, 1232, 1257, 1269, 1275, 1286, 1293, 1308, 1317, 1345, 1351, 1354, 1364, 1389, 1416, 1461, 1466, 1488, 1497, 1497, 1514, 1626, 1639, 1749, 2952, 3037, 3042, 3051, 3056, 3080, 3100, 3111, 3114, 3119, 3149, 3171, 3180, 3235
Zero-point energy: 6.808 eV
Entropy at 298.15 K (vibrations below 60 cm^-1 counted as 60): 499.5 J/(mol K)
Rotational constants (GHz): 0.852, 0.287, 0.231

**O=Cc1cncc(O[C@@H]2C[C@@]3(F)CCC[C@H]23)c1, C13H14FNO2**

Frequencies (harmonic, cm-1): 34, 37, 74, 119, 131, 139, 162, 226, 239, 251, 260, 298, 377, 390, 429, 447, 462, 514, 555, 584, 603, 646, 676, 714, 742, 753, 783, 798, 853, 860, 886, 895, 908, 925, 956, 960, 962, 1005, 1020, 1021, 1032, 1039, 1071, 1072, 1160, 1169, 1176, 1190, 1195, 1215, 1221, 1239, 1263, 1278, 1284, 1293, 1305, 1307, 1319, 1350, 1356, 1384, 1397, 1417, 1460, 1466, 1485, 1496, 1498, 1514, 1627, 1637, 1750, 2948, 3025, 3056, 3071, 3078, 3085, 3093, 3119, 3135, 3144, 3166, 3170, 3182, 3220
Zero-point energy: 6.810 eV
Entropy at 298.15 K (vibrations below 60 cm^-1 counted as 60): 498.0 J/(mol K)
Rotational constants (GHz): 0.836, 0.311, 0.264

**O=Cc1cncc(O[C@@H]2C[C@]3(F)CCC[C@@H]23)c1, C13H14FNO2**

Frequencies (harmonic, cm-1): 34, 38, 62, 112, 122, 142, 170, 224, 237, 255, 275, 306, 345, 405, 426, 442, 463, 493, 552, 562, 603, 642, 670, 700, 714, 749, 770, 818, 848, 865, 895, 897, 928, 930, 960, 962, 984, 1007, 1020, 1036, 1038, 1046, 1056, 1098, 1135, 1161, 1179, 1185, 1202, 1209, 1218, 1239, 1270, 1276, 1280, 1284, 1302, 1308, 1317, 1351, 1359, 1372, 1412, 1418, 1464, 1479, 1484, 1496, 1496, 1513, 1627, 1636, 1752, 2948, 3032, 3072, 3079, 3084, 3086, 3094, 3118, 3134, 3143, 3169, 3171, 3180, 3222
Zero-point energy: 6.810 eV
Entropy at 298.15 K (vibrations below 60 cm^-1 counted as 60): 500.9 J/(mol K)
Rotational constants (GHz): 0.837, 0.290, 0.238